Reaction energies (calculated, gas phase, 298.15 K, machine-learned potential, ±2 kJ/mol)

reaction: type; reaction enthalpy (kJ/mol); Gibbs energy of reaction (kJ/mol)
CC(C)CN(C)N=O + ClCl (chlorine) → CC(C)C(Cl)N(C)N=O + Cl (hydrogen chloride): chlorination of a saturated carbon; -127; -124
CC(C)CN(C)N=O + ClCl (chlorine) → CC(CCl)CN(C)N=O + Cl (hydrogen chloride): chlorination of a saturated carbon; -116; -110
CC(C)CN(C)N=O + C (methane) → CC(C)C (isobutane) + CN(C)N=O: exchange of groups with methane; 21; 14
C=CCNC=CS + O (water) → C=CCNC(O)CS: addition of water to the C=C bond; -38; 8
C=CCNC=CS + Cl (hydrogen chloride) → CC(Cl)CNC=CS: addition of hydrogen chloride to the C=C bond; -75; -31
C=CCNC=CS + BrBr (bromine) → C=CCNC(Br)C(S)Br: addition of bromine to the C=C bond; -105; -56
C=CCNC=CS + C (methane) → C=C (ethylene) + CCNC=CS: exchange of groups with methane; 21; 16
C=CCNC=CS + BrBr (bromine) → SC=CNCC(Br)CBr: addition of bromine to the C=C bond; -121; -72
C=CCNC=CS + Br (hydrogen bromide) → SC=CNCCCBr: addition of hydrogen bromide to the C=C bond; -69; -24
C=CCNC=CS + ClCl (chlorine) → C=CC(Cl)NC=CS + Cl (hydrogen chloride): chlorination of a saturated carbon; -134; -132
C=CCNC=CS + C=CC=C (1,3-butadiene) → C=CCNC1CC=CCC1S: Diels-Alder reaction with 1,3-butadiene; -145; -82